Reaction energies, computed (isolated molecules, 298.15 K, machine-learned potential, ±0.6 kcal/mol)

| reaction | ΔH (kcal/mol) | Gibbs energy of reaction (kcal/mol) |
| --- | --- | --- |
| C1Cc2n[nH]nc2N1 + chlorine (ClCl) = ClC1CNc2n[nH]nc21 + hydrogen chloride (Cl) | -28.1 | -27.5 |